Reaction enthalpies from bond strengths (calculated, isolated molecules, 298.15 K, bond dissociation enthalpies in kcal/mol, machine-learned potential, ±0.5 kcal/mol)

N#CCCS(=O)(=O)O + hydrogen peroxide, OO -> O=S(=O)(O)O + N#CCCO
Broken: S-C in N#CCCS(=O)(=O)O 78.3, O-O in hydrogen peroxide, OO 50.1
Formed: S-O in O=S(=O)(O)O 93.0, C-O in N#CCCO 95.6
ΔH = 128.4 - 188.6 = -60.2 kcal/mol

Cc1ccc(C=COCCCO)cc1 + methane, C -> ethanol, CCO + CCOC=Cc1ccc(C)cc1
Broken: C-C in Cc1ccc(C=COCCCO)cc1 88.4, C-H in methane, C 104.7
Formed: C-C in ethanol, CCO 87.0, C-H in CCOC=Cc1ccc(C)cc1 102.7
ΔH = 193.1 - 189.7 = 3.4 kcal/mol

COCOC(=O)NCN + water, O -> COCOC(=O)NCO + ammonia, N
Broken: C-N in COCOC(=O)NCN 83.2, O-H in water, O 118.6
Formed: C-O in COCOC(=O)NCO 92.3, N-H in ammonia, N 107.2
ΔH = 201.8 - 199.5 = 2.3 kcal/mol